# Enthalpies of isomers, computed (isolated molecules, 298.15 K)

## C3H5BrO3 (±0.3 kcal/mol)

isomer	enthalpy above the lowest of these (kcal/mol)
O=C(O)[C@@H](O)CBr	0.0
O=C(CBr)OCO	8.3
O=C(CO)OCBr	13.4
O=C[C@@H](O)[C@@H](O)Br	20.8

## C9H17NO2S (±0.2 kcal/mol)

isomer	enthalpy above the lowest of these (kcal/mol)
NS(=O)(=O)[C@@]12CCCC[C@@H]1CCC2	0.0
NS(=O)(=O)[C@@]12CCCC[C@H]1CCC2	4.0

## C7H10BrN5O3 (±0.3 kcal/mol)

isomer	enthalpy above the lowest of these (kcal/mol)
O=Cc1nc([C@@](Br)(/C=N/O)NCCO)n[nH]1	0.0
O=Cc1nc([C@@](Br)(/C=N\O)NCCO)n[nH]1	5.5

## C11H19NS2 (±0.2 kcal/mol)

isomer	enthalpy above the lowest of these (kcal/mol)
CN[C@@H]1C[C@@H]2S[C@H]3CCC[C@H]3[C@@H]2CS1	0.0
CN[C@@H]1C[C@@H]2S[C@@H]3CCC[C@@H]3[C@@H]2CS1	4.5
CN[C@@H]1C[C@@H]2S[C@H]3CCC[C@@H]3[C@H]2CS1	7.8
CN[C@@H]1C[C@@H]2S[C@@H]3CCC[C@H]3[C@@H]2CS1	8.6

## C4H10BNO3S (±0.5 kcal/mol)

isomer	enthalpy above the lowest of these (kcal/mol)
CN(CS)C(=O)CB(O)O	0.0
NCCSC(=O)CB(O)O	3.0
NCCC(=S)OCB(O)O	23.2

## C10H10O (±0.2 kcal/mol)

isomer	enthalpy above the lowest of these (kcal/mol)
C#CC/C=C/[C@@H](C#CC)C=O	0.0
C#CC/C=C\[C@@H](C#CC)C=O	2.4

## C6H7F3N2S (±0.5 kcal/mol)

isomer	enthalpy above the lowest of these (kcal/mol)
CN(C)c1nc(C(F)(F)F)cs1	0.0
CN(C)c1csc(C(F)(F)F)n1	5.6

## C8H12O (±0.19 kcal/mol)

isomer	enthalpy above the lowest of these (kcal/mol)
CC#C/C(C)=C\CCO	0.0
CC#C/C(C)=C/CCO	1.5